Computed conformers (isolated molecules, atoms numbered as in the SMILES, hydrogens last, machine-learned potential, ±0.1 kcal/mol):

**CC(=O)NCCS(C)(=O)=O**

conformer: shape, energy above the lowest (kcal/mol)
- 1: C1-C2-N4-C5 -171°; C2-N4-C5-C6 74°; N4-C5-C6-S7 74°; C5-C6-S7-C8 -175°, 0.00
- 2: C1-C2-N4-C5 174°; C2-N4-C5-C6 -76°; N4-C5-C6-S7 -75°; C5-C6-S7-C8 171°, 0.01
- 3: C1-C2-N4-C5 176°; C2-N4-C5-C6 -108°; N4-C5-C6-S7 -70°; C5-C6-S7-C8 -75°; hydrogen bond N4-H···O9 2.16 Å, 0.52
- 4: C1-C2-N4-C5 -179°; C2-N4-C5-C6 72°; N4-C5-C6-S7 59°; C5-C6-S7-C8 -94°, 0.62
- 5: C1-C2-N4-C5 -178°; C2-N4-C5-C6 -75°; N4-C5-C6-S7 169°; C5-C6-S7-C8 -75°, 1.45

**CC(=O)NCCc1ccc(Cl)cc1**

- 1: C1-C2-N4-C5 -174°; C2-N4-C5-C6 74°; N4-C5-C6-C7 58°; C5-C6-C7-C8 80°, 0.00
- 2: C1-C2-N4-C5 177°; C2-N4-C5-C6 -74°; N4-C5-C6-C7 -56°; C5-C6-C7-C8 97°, 0.04
- 3: C1-C2-N4-C5 -176°; C2-N4-C5-C6 77°; N4-C5-C6-C7 58°; C5-C6-C7-C8 -96°, 0.05
- 4: C1-C2-N4-C5 -179°; C2-N4-C5-C6 -81°; N4-C5-C6-C7 175°; C5-C6-C7-C8 -82°, 0.69
- 5: C1-C2-N4-C5 -177°; C2-N4-C5-C6 118°; N4-C5-C6-C7 -56°; C5-C6-C7-C8 144°, 1.24

**CC(=O)OCCC(N)=O**

- 1: C1-C2-O4-C5 176°; C2-O4-C5-C6 114°; O4-C5-C6-C7 -69°; C5-C6-C7-N8 -22°; C6-C7-N8-H17 177°; hydrogen bond N8-H···O3 2.04 Å, 0.00
- 2: C1-C2-O4-C5 -180°; C2-O4-C5-C6 76°; O4-C5-C6-C7 -143°; C5-C6-C7-N8 70°; C6-C7-N8-H17 -7°; hydrogen bond N8-H···O3 2.14 Å, 0.01
- 3: C1-C2-O4-C5 179°; C2-O4-C5-C6 79°; O4-C5-C6-C7 65°; C5-C6-C7-N8 -135°; C6-C7-N8-H17 -176°, 0.25
- 4: C1-C2-O4-C5 -180°; C2-O4-C5-C6 79°; O4-C5-C6-C7 171°; C5-C6-C7-N8 149°; C6-C7-N8-H17 -10°, 0.53
- 5: C1-C2-O4-C5 -179°; C2-O4-C5-C6 -179°; O4-C5-C6-C7 -71°; C5-C6-C7-N8 64°; C6-C7-N8-H17 -173°, 0.83

**CC(=O)OCCCC(=O)O**

- 1: C1-C2-O4-C5 -180°; C2-O4-C5-C6 82°; O4-C5-C6-C7 58°; C5-C6-C7-C8 68°; C6-C7-C8-O9 9°, 0.00
- 2: C1-C2-O4-C5 179°; C2-O4-C5-C6 178°; O4-C5-C6-C7 61°; C5-C6-C7-C8 69°; C6-C7-C8-O9 10°, 0.21
- 3: C1-C2-O4-C5 -177°; C2-O4-C5-C6 89°; O4-C5-C6-C7 -78°; C5-C6-C7-C8 81°; C6-C7-C8-O9 11°, 0.30
- 4: C1-C2-O4-C5 179°; C2-O4-C5-C6 -82°; O4-C5-C6-C7 178°; C5-C6-C7-C8 69°; C6-C7-C8-O9 4°, 0.55
- 5: C1-C2-O4-C5 180°; C2-O4-C5-C6 -85°; O4-C5-C6-C7 -59°; C5-C6-C7-C8 -177°; C6-C7-C8-O9 6°, 0.87

**CC(=O)OCCCCO**

- 1: C1-C2-O4-C5 180°; C2-O4-C5-C6 179°; O4-C5-C6-C7 -63°; C5-C6-C7-C8 -178°; C6-C7-C8-O9 62°, 0.00
- 2: C1-C2-O4-C5 -180°; C2-O4-C5-C6 -173°; O4-C5-C6-C7 -74°; C5-C6-C7-C8 76°; C6-C7-C8-O9 -76°, 0.06
- 3: C1-C2-O4-C5 180°; C2-O4-C5-C6 102°; O4-C5-C6-C7 -68°; C5-C6-C7-C8 -68°; C6-C7-C8-O9 -58°, 0.32
- 4: C1-C2-O4-C5 179°; C2-O4-C5-C6 -81°; O4-C5-C6-C7 -54°; C5-C6-C7-C8 -56°; C6-C7-C8-O9 -53°, 0.56
- 5: C1-C2-O4-C5 179°; C2-O4-C5-C6 -84°; O4-C5-C6-C7 -59°; C5-C6-C7-C8 -176°; C6-C7-C8-O9 61°, 0.58

**CC(=O)OCCS(C)(=O)=O**

- 1: C1-C2-O4-C5 170°; C2-O4-C5-C6 -104°; O4-C5-C6-S7 65°; C5-C6-S7-C8 59°, 0.00
- 2: C1-C2-O4-C5 -179°; C2-O4-C5-C6 -175°; O4-C5-C6-S7 -71°; C5-C6-S7-C8 78°, 0.65
- 3: C1-C2-O4-C5 -180°; C2-O4-C5-C6 78°; O4-C5-C6-S7 -163°; C5-C6-S7-C8 75°, 0.67
- 4: C1-C2-O4-C5 173°; C2-O4-C5-C6 -68°; O4-C5-C6-S7 -53°; C5-C6-S7-C8 -167°, 0.87
- 5: C1-C2-O4-C5 178°; C2-O4-C5-C6 77°; O4-C5-C6-S7 169°; C5-C6-S7-C8 175°, 1.56